Electron affinities of radicals (calculated, gas phase, 298.15 K, ±2 kJ/mol)

radical: anion | electron affinity (kJ/mol)
- [CH2]S(=O)(=O)c1ccc(S)o1: [CH2-]S(=O)(=O)c1ccc(S)o1 | 251
- CS(=O)(=O)c1ccc([S])o1: CS(=O)(=O)c1ccc([S-])o1 | 282